Computed conformers (gas phase, atoms numbered as in the SMILES, hydrogens last, ±0.4 kJ/mol)

CC(=O)Nc1c[nH]c([C@H](O)O[C@H]2CSc3cccnc3C2)c1

conformer	shape	ΔE (kJ/mol)
1	C1-C2-N4-C5 179°; C2-N4-C5-C6 1°; N7-C8-C9-O10 147°; C8-C9-O10-H30 -47°; C8-C9-O11-C12 -165°	0.0
2	C1-C2-N4-C5 179°; C2-N4-C5-C6 0°; N7-C8-C9-O10 143°; C8-C9-O10-H30 -45°; C8-C9-O11-C12 -171°	2.2
3	C1-C2-N4-C5 179°; C2-N4-C5-C6 0°; N7-C8-C9-O10 150°; C8-C9-O10-H30 -46°; C8-C9-O11-C12 -171°	3.2
4	C1-C2-N4-C5 178°; C2-N4-C5-C6 -172°; N7-C8-C9-O10 -33°; C8-C9-O10-H30 -63°; C8-C9-O11-C12 -161°	12.1

O=C(O)CCC(=O)CCc1ccccc1

conformer	shape	ΔE (kJ/mol)
1	O1-C2-O3-H16 0°; O1-C2-C4-C5 4°; C2-C4-C5-C6 -177°; C4-C5-C6-O7 8°; C5-C6-C8-C9 107°	0.0
2	O1-C2-O3-H16 0°; O1-C2-C4-C5 -10°; C2-C4-C5-C6 -68°; C4-C5-C6-O7 -19°; C5-C6-C8-C9 -91°	0.9
3	O1-C2-O3-H16 1°; O1-C2-C4-C5 -6°; C2-C4-C5-C6 -67°; C4-C5-C6-O7 -22°; C5-C6-C8-C9 47°	3.0
4	O1-C2-O3-H16 0°; O1-C2-C4-C5 -3°; C2-C4-C5-C6 179°; C4-C5-C6-O7 -2°; C5-C6-C8-C9 179°	3.6
5	O1-C2-O3-H16 -176°; O1-C2-C4-C5 111°; C2-C4-C5-C6 79°; C4-C5-C6-O7 -10°; C5-C6-C8-C9 -107°; hydrogen bond O3-H···O7 1.81 Å	3.6

CS(=O)(=O)N(C(=O)O)c1ccco1

conformer	shape	ΔE (kJ/mol)
1	C1-S2-N5-C6 -64°; S2-N5-C6-O7 7°; N5-C6-O8-H17 -179°; S2-N5-C9-C10 85°	0.0
2	C1-S2-N5-C6 -71°; S2-N5-C6-O7 -174°; N5-C6-O8-H17 -178°; S2-N5-C9-C10 89°	5.8
3	C1-S2-N5-C6 77°; S2-N5-C6-O7 163°; N5-C6-O8-H17 177°; S2-N5-C9-C10 99°	8.9

O=C(/C=C/CC1CC1)CCO

conformer	shape	ΔE (kJ/mol)
1	O1-C2-C3-C4 178°; C3-C4-C5-C6 118°; C4-C5-C6-C7 151°; O1-C2-C9-C10 4°; C2-C9-C10-O11 -64°; hydrogen bond O11-H···O1 2.14 Å	0.0
2	O1-C2-C3-C4 2°; C3-C4-C5-C6 -115°; C4-C5-C6-C7 153°; O1-C2-C9-C10 5°; C2-C9-C10-O11 -63°; hydrogen bond O11-H···O1 2.13 Å	2.7